Computed molecules in contact (isolated molecules, best geometry found, against the relaxed molecules far apart, ±0.4 kJ/mol):

pair: energy gained on contact (kJ/mol) | closest contact
- CO/C=C/CN with ethylene oxide, C1CO1: 21 | H···O 2.38 Å
- NCBr with ammonia, N: 28 | H···N 2.13 Å